Tautomers (computed, gas phase, 298.15 K, ±1.4 to 3 kJ/mol)

tautomer A: tautomer B | ΔH (A to B) (kJ/mol) | ΔG (A to B) (kJ/mol) | B at equilibrium (%)
N=c1[nH]nc(C(Cl)Cl)[nH]1: Nc1nnc(C(Cl)Cl)[nH]1 | -30 | -28 | >99
N=c1nc(C(Cl)Cl)[nH][nH]1: Nc1nnc(C(Cl)Cl)[nH]1 | -74 | -77 | >99
Nc1n[nH]c(C(Cl)Cl)n1: Nc1nnc(C(Cl)Cl)[nH]1 | 24 | 23 | <1
Nc1nc(C(Cl)Cl)n[nH]1: Nc1nnc(C(Cl)Cl)[nH]1 | 23 | 23 | <1
N=C1N=NC(=NC(O)=c2ncc(=C(O)O)[nH]2)O1: Nc1nnc(NC(=O)c2ncc(C(=O)O)[nH]2)o1 | -313 | -312 | >99
N=c1[nH]nc(N=C(O)c2nc(C(=O)O)c[nH]2)o1: Nc1nnc(NC(=O)c2ncc(C(=O)O)[nH]2)o1 | -56 | -59 | >99
N=c1[nH][nH]c(=NC(O)=C2N=CC(C(=O)O)=N2)o1: Nc1nnc(NC(=O)c2ncc(C(=O)O)[nH]2)o1 | -156 | -159 | >99
Nc1nnc(NC(=O)C2=NC(=C(O)O)C=N2)o1: Nc1nnc(NC(=O)c2ncc(C(=O)O)[nH]2)o1 | -115 | -116 | >99
N=c1[nH][nH]c(=NO)s1: Nc1nnc(NO)s1 | -43 | -45 | >99
Nc1n[nH]c(=NO)s1: Nc1nnc(NO)s1 | 3 | 2 | 27
N=c1[nH]nc(NO)s1: Nc1nnc(NO)s1 | -23 | -22 | >99
N=c1[nH][nH]c(=O)[nH]1: Nc1nnc(O)[nH]1 | 16 | 14 | <1
Nc1n[nH]c(O)n1: Nc1nnc(O)[nH]1 | 36 | 36 | <1
Nc1nc(O)n[nH]1: Nc1nnc(O)[nH]1 | 29 | 29 | <1
N=c1[nH]nc(O)[nH]1: Nc1nnc(O)[nH]1 | -23 | -23 | >99
N=c1[nH]nc(OC=O)c(C(NO)NCBr)c1F: Nc1nnc(OC=O)c(C(NO)NCBr)c1F | -49 | -50 | >99
N=c1nncc(F)[nH]1: Nc1nncc(F)n1 | -109 | -108 | >99
N=c1nc(F)cn[nH]1: Nc1nncc(F)n1 | -41 | -40 | >99
Nc1n[nH]ccc1=S: Nc1nnccc1S | 18 | 17 | <1
N=c1[nH][nH]ccc1=S: Nc1nnccc1S | -90 | -91 | >99
N=c1[nH]nccc1S: Nc1nnccc1S | -21 | -22 | >99
NC1=NNC=NC1N=O: Nc1nncnc1NO | -91 | -88 | >99
N=C1NNC=NC1N=O: Nc1nncnc1NO | -152 | -149 | >99
N=c1[nH][nH]cnc1=NO: Nc1nncnc1NO | -55 | -55 | >99
Nc1nnc[nH]c1=NO: Nc1nncnc1NO | 15 | 16 | <1